**Bonds broken and formed, computed (isolated molecules, 298.15 K, bond dissociation enthalpies in kJ/mol, machine-learned potential, ±2 kJ/mol)**

O=CCc1ccncc1 + hydrogen peroxide, OO -> formic acid, O=CO + OCc1ccncc1: ΔH -293 kJ/mol
  broken: C-C in O=CCc1ccncc1 297, O-O in hydrogen peroxide, OO 210
  formed: C-O in formic acid, O=CO 457, C-O in OCc1ccncc1 343